Calculated enthalpies of isomers (gas phase, 298.15 K)

**C13H14OS (±0.2 kcal/mol)**

| isomer | ΔH relative to the lowest isomer listed (kcal/mol) |
| --- | --- |
| C[S@@](=O)[C@H]1C=C[C@H](c2ccccc2)C=C1 | 0.0 |
| C[S@@](=O)[C@H]1C=C[C@@H](c2ccccc2)C=C1 | 0.2 |

**C6H10BClO3 (±0.2 kcal/mol)**

| isomer | ΔH relative to the lowest isomer listed (kcal/mol) |
| --- | --- |
| C=CO[C@@H](/C=C/CCl)B(O)O | 0.0 |
| C=CO[C@@H](/C=C\CCl)B(O)O | 1.5 |

**C7H15NOSi (±0.2 kcal/mol)**

| isomer | ΔH relative to the lowest isomer listed (kcal/mol) |
| --- | --- |
| CC(C)(C)[C@@H]1C(=O)N[C@H]1[SiH3] | 0.0 |
| CC(C)(C)[C@@H]1C(=O)N[C@@H]1[SiH3] | 4.0 |

**C8H4F3N3 (±0.6 kcal/mol)**

| isomer | ΔH relative to the lowest isomer listed (kcal/mol) |
| --- | --- |
| FC(F)(F)c1ncc2cccnc2n1 | 0.0 |
| FC(F)(F)c1cnc2cccnc2n1 | 2.7 |
| FC(F)(F)c1cccc2ncnnc12 | 22.2 |
| FC(F)(F)c1nncc2ccncc12 | 24.8 |

**C9H17O2P (±0.5 kcal/mol)**

| isomer | ΔH relative to the lowest isomer listed (kcal/mol) |
| --- | --- |
| CP(C)C(=O)CC(=O)C(C)(C)C | 0.0 |
| CC(=O)O[C@@H](CC1CC1)P(C)C | 10.2 |
| CC(C)[C@@H](O)/C=C/C(=O)P(C)C | 13.5 |
| C=C[C@@H](O/C=C\CCO)P(C)C | 38.7 |
| C=C[C@@H](OC/C=C/CO)P(C)C | 43.2 |
| C=C(COC)CO/C=C/P(C)C | 46.2 |

**C15H23FN2O2S (±0.3 kcal/mol)**

| isomer | ΔH relative to the lowest isomer listed (kcal/mol) |
| --- | --- |
| CC(=O)Nc1cc2c(s1)CCN[C@@H]([C@H](O)F)[C@@H]2C(C)(C)C | 0.0 |
| CC(=O)Nc1cc2c(s1)CCN[C@@H]([C@@H](O)F)[C@H]2C(C)(C)C | 2.1 |